**Dissociation curves of NC(=O)CO[SiH3] and O=c1cc[nH]c(=O)[nH]1 (uracil), O···H (calculated, isolated molecules, molecules kept rigid in the shapes that they have in contact, zero with the same shapes far apart, from a machine-learned potential, ±0.1 kcal/mol)**

distance (Å)  interaction energy (kcal/mol)
1.39          -5.4
1.59          -12.5
1.79          -14.0
1.99          -13.2
2.19          -11.6
2.49          -9.0
2.79          -6.9
3.29          -4.5
3.79          -3.0
4.79          -1.6
5.79          -0.9
7.79          -0.4